## Tautomeric equilibria (calculated, gas phase, 298.15 K, ±0.3 kcal/mol)

tautomer A: tautomer B | ΔH (A to B) (kcal/mol) | ΔG (A to B) (kcal/mol) | B at equilibrium (%)
- CSSCC(C)=O: CSSC=C(C)O | 5.2 | 5.8 | <1
- CSSCC(C)=O: C=C(O)CSSC | 10.0 | 11.0 | <1
- FCc1ccn[nH]1: FCc1cc[nH]n1 | -0.7 | -0.8 | 78
- Sc1ccncn1: S=c1ccnc[nH]1 | 0.5 | 0.9 | 18
- Sc1ccncn1: S=c1cc[nH]cn1 | 10.8 | 10.7 | <1
- SC#CCS: S=C=CCS | -12.6 | -11.2 | >99
- O=C(O)C1C=CCOO1: OC(O)=C1C=CCOO1 | 16.8 | 16.5 | <1
- CC(=O)C(O)O: CC(O)=C(O)O | 11.9 | 11.9 | <1
- CC(=O)C(O)O: C=C(O)C(O)O | 12.2 | 13.0 | <1
- CC(=O)C(O)O: lactic acid, CC(O)C(=O)O | -13.4 | -12.8 | >99
- NCCC(N)=S: NCC=C(N)S | 15.7 | 15.1 | <1
- NCCC(N)=S: N=C(S)CCN | 10.8 | 10.4 | <1
- OC1=NCCO1: O=C1NCCO1 | -15.1 | -14.7 | >99
- C=CC(C=O)COC: C=CC(=CO)COC | -0.3 | 0.8 | 20
- N#CCc1ccncn1: N#CC=C1C=CNC=N1 | 10.7 | 10.7 | <1
- N#CCc1ccncn1: N#CC=C1C=CN=CN1 | 7.9 | 8.2 | <1
- CC(=O)OCCC(F)F: C=C(O)OCCC(F)F | 27.4 | 28.4 | <1
- CC(=O)NCC(=O)F: C=C(O)NCC(=O)F | 24.6 | 25.5 | <1
- CC(=O)NCC(=O)F: CC(=O)NC=C(O)F | 17.5 | 19.1 | <1
- CC(=O)NCC(=O)F: CC(O)=NCC(=O)F | 14.6 | 15.5 | <1
- CC(=O)NCC(=O)F: CC(O)=NC=C(O)F | 29.3 | 30.2 | <1